## Calculated reaction energies (isolated molecules, 298.15 K, ±0.03 to 0.06 eV)

reaction,type,ΔH (eV)
CCOc1ncc(S)o1 + chlorine (ClCl) -> CC(Cl)Oc1ncc(S)o1 + hydrogen chloride (Cl),chlorination of a saturated carbon,-1.309
CCOc1ncc(S)o1 + chlorine (ClCl) -> CCOc1nc(Cl)c(S)o1 + hydrogen chloride (Cl),chlorination of the aromatic ring,-1.074
CCOc1ncc2[nH]nnc2n1 + nitric acid (O[N+](=O)[O-]) -> CCOc1nc([N+](=O)[O-])c2[nH]nnc2n1 + water (O),nitration of the aromatic ring with nitric acid,-1.208
CCOc1ncc2[nH]nnc2n1 + chlorine (ClCl) -> CC(Cl)Oc1ncc2[nH]nnc2n1 + hydrogen chloride (Cl),chlorination of a saturated carbon,-1.337
CCOc1ncc2c(Br)cc(C)c(CO)c2n1 + chlorine (ClCl) -> Cc1cc(Br)c2cnc(OC(C)Cl)nc2c1CO + hydrogen chloride (Cl),chlorination of a saturated carbon,-1.324
CCOc1ncc2c(Br)cc(C)c(CO)c2n1 -> CCOc1ncc2c(Br)cc(C)c(C=O)c2n1 + hydrogen ([H][H]),loss of hydrogen from the alcohol,0.771
CCOc1ncc2cc(CC(=O)c3cccs3)cc(Cl)c2n1 + chlorine (ClCl) -> CCOc1ncc2cc(C(Cl)C(=O)c3cccs3)cc(Cl)c2n1 + hydrogen chloride (Cl),chlorination of a saturated carbon,-1.105
CCOc1ncc2cc(CC(=O)c3cccs3)cc(Cl)c2n1 + chlorine (ClCl) -> CCOc1ncc2c(Cl)c(CC(=O)c3cccs3)cc(Cl)c2n1 + hydrogen chloride (Cl),chlorination of the aromatic ring,-1.234
CCOc1nccc(F)c1O + chlorine (ClCl) -> CC(Cl)Oc1nccc(F)c1O + hydrogen chloride (Cl),chlorination of a saturated carbon,-1.352
CCOc1nccc(F)c1O + nitric acid (O[N+](=O)[O-]) -> CCOc1nc([N+](=O)[O-])cc(F)c1O + water (O),nitration of the aromatic ring with nitric acid,-1.254
CCOc1ncco1 + chlorine (ClCl) -> CCOc1nc(Cl)co1 + hydrogen chloride (Cl),chlorination of the aromatic ring,-1.159
CCOc1ncco1 + chlorine (ClCl) -> CC(Cl)Oc1ncco1 + hydrogen chloride (Cl),chlorination of a saturated carbon,-1.314
CCOc1ncnc(C(F)F)n1 + chlorine (ClCl) -> FC(F)c1ncnc(OCCCl)n1 + hydrogen chloride (Cl),chlorination of a saturated carbon,-1.132
CCOc1ncnc(C(F)F)n1 + methane (C) -> ethane (CC) + COc1ncnc(C(F)F)n1,exchange of groups with methane,0.257
CCOc1ncnc(CNc2csnn2)n1 + chlorine (ClCl) -> CCOc1nc(Cl)nc(CNc2csnn2)n1 + hydrogen chloride (Cl),chlorination of the aromatic ring,-1.295
CCOc1ncnc(CNc2csnn2)n1 + chlorine (ClCl) -> CCOc1ncnc(C(Cl)Nc2csnn2)n1 + hydrogen chloride (Cl),chlorination of a saturated carbon,-1.311
CCOc1ncnc2c1CC(F)(C(=O)Nc1nsc(N)c1Cl)CO2 + nitric acid (O[N+](=O)[O-]) -> CCOc1nc([N+](=O)[O-])nc2c1CC(F)(C(=O)Nc1nsc(N)c1Cl)CO2 + water (O),nitration of the aromatic ring with nitric acid,-1.093
CCOc1ncnc2c1CC(F)(C(=O)Nc1nsc(N)c1Cl)CO2 + chlorine (ClCl) -> CCOc1nc(Cl)nc2c1CC(F)(C(=O)Nc1nsc(N)c1Cl)CO2 + hydrogen chloride (Cl),chlorination of the aromatic ring,-1.270
CCOc1ncnn1C(F)(F)F + methane (C) -> ethane (CC) + COc1ncnn1C(F)(F)F,exchange of groups with methane,0.270
CCOc1ncnn1C(F)(F)F + nitric acid (O[N+](=O)[O-]) -> CCOc1nc([N+](=O)[O-])nn1C(F)(F)F + water (O),nitration of the aromatic ring with nitric acid,-0.900
CCOc1ncno1 + chlorine (ClCl) -> CCOc1nc(Cl)no1 + hydrogen chloride (Cl),chlorination of the aromatic ring,-1.130
CCOc1ncno1 + nitric acid (O[N+](=O)[O-]) -> CCOc1nc([N+](=O)[O-])no1 + water (O),nitration of the aromatic ring with nitric acid,-0.807
CCOc1ncon1 + chlorine (ClCl) -> ClCCOc1ncon1 + hydrogen chloride (Cl),chlorination of a saturated carbon,-1.122
CCOc1ncon1 + nitric acid (O[N+](=O)[O-]) -> CCOc1noc([N+](=O)[O-])n1 + water (O),nitration of the aromatic ring with nitric acid,-0.682